## Calculated torsional energies (isolated molecules, the rest relaxed at each angle, atoms numbered as in the SMILES, hydrogens last, ±0.4 kJ/mol)

### FC(F)(F)c1ccc(Br)cc1

F1-C2-C5-C6 angle (degrees): relative energy (kJ/mol)
- -165: 0.0
- -150: 0.0
- -135: 0.0
- -120: 0.1
- -105: 0.0
- -90: 0.0
- -75: 0.0
- -60: 0.1
- -45: 0.0
- -30: 0.0
- -15: 0.0
- 0: 0.1
- 15: 0.0
- 30: 0.0
- 45: 0.0
- 60: 0.1
- 75: 0.0
- 90: 0.0
- 105: 0.0
- 120: 0.1
- 135: 0.0
- 150: 0.0
- 165: 0.0
- 180: 0.1

### C#CCC1=CC1

C2-C3-C4-C5 angle (degrees): relative energy (kJ/mol)
- -165: 5.7
- -150: 3.8
- -135: 2.7
- -120: 2.5
- -105: 3.3
- -90: 5.1
- -75: 7.6
- -60: 8.7
- -45: 5.8
- -30: 2.7
- -15: 0.7
- 0: 0.0
- 15: 0.7
- 30: 2.7
- 45: 5.8
- 60: 8.7
- 75: 7.6
- 90: 5.1
- 105: 3.3
- 120: 2.5
- 135: 2.7
- 150: 3.8
- 165: 5.7
- 180: 7.0